**Proton affinities (calculated, isolated molecules, 298.15 K, ±0.5 kcal/mol)**

CS(=O)CSCC(F)(F)F

ion formed: atom, proton affinity (kcal/mol)
- CS(=[OH+])CSCC(F)(F)F: O, 209.2

CS(=O)CSCCCl

- CS(=[OH+])CSCCCl: O, 214.9
- CS(=O)C[SH+]CCCl: S, 195.6

CS(=O)CSCOc1ccccc1

- CS(=[OH+])CSCOc1ccccc1: O, 222.5

CS(=O)CSC[N+](=O)[O-]

- CS(=[OH+])CSC[N+](=O)[O-]: O, 211.4
- CS(=O)C[SH+]C[N+](=O)[O-]: S, 182.5